Conformers, calculated (isolated molecules, atoms numbered as in the SMILES, hydrogens last, machine-learned potential, ±0.1 kcal/mol):

**CC(C)COC(=O)OCCl**

conformer,shape,energy above the lowest (kcal/mol)
1,C1-C2-C4-O5 -59°; C2-C4-O5-C6 -81°; C4-O5-C6-O7 -2°; O5-C6-O8-C9 -175°; C6-O8-C9-Cl10 84°,0.00
2,C1-C2-C4-O5 60°; C2-C4-O5-C6 84°; C4-O5-C6-O7 2°; O5-C6-O8-C9 -175°; C6-O8-C9-Cl10 84°,0.16
3,C1-C2-C4-O5 64°; C2-C4-O5-C6 -177°; C4-O5-C6-O7 1°; O5-C6-O8-C9 -176°; C6-O8-C9-Cl10 85°,0.17
4,C1-C2-C4-O5 63°; C2-C4-O5-C6 -178°; C4-O5-C6-O7 0°; O5-C6-O8-C9 -176°; C6-O8-C9-Cl10 84°,0.43
5,C1-C2-C4-O5 63°; C2-C4-O5-C6 -104°; C4-O5-C6-O7 -2°; O5-C6-O8-C9 176°; C6-O8-C9-Cl10 -85°,0.83

**CC(C)COC(=O)OCO**

conformer,shape,energy above the lowest (kcal/mol)
1,C1-C2-C4-O5 -58°; C2-C4-O5-C6 -82°; C4-O5-C6-O7 -3°; O5-C6-O8-C9 177°; C6-O8-C9-O10 68°; hydrogen bond O10-H···O7 2.20 Å,0.00
2,C1-C2-C4-O5 175°; C2-C4-O5-C6 177°; C4-O5-C6-O7 0°; O5-C6-O8-C9 -178°; C6-O8-C9-O10 -68°; hydrogen bond O10-H···O7 2.20 Å,0.05
3,C1-C2-C4-O5 63°; C2-C4-O5-C6 -178°; C4-O5-C6-O7 0°; O5-C6-O8-C9 178°; C6-O8-C9-O10 67°; hydrogen bond O10-H···O7 2.21 Å,0.32
4,C1-C2-C4-O5 174°; C2-C4-O5-C6 108°; C4-O5-C6-O7 1°; O5-C6-O8-C9 179°; C6-O8-C9-O10 68°; hydrogen bond O10-H···O7 2.21 Å,0.51
5,C1-C2-C4-O5 176°; C2-C4-O5-C6 178°; C4-O5-C6-O7 -179°; O5-C6-O8-C9 179°; C6-O8-C9-O10 67°; hydrogen bond O10-H···O7 2.19 Å,2.64

**CC(C)COC(=O)OC[S@@](C)=O**

conformer,shape,energy above the lowest (kcal/mol)
1,C1-C2-C4-O5 -59°; C2-C4-O5-C6 -83°; C4-O5-C6-O7 -2°; O5-C6-O8-C9 -178°; C6-O8-C9-S10 88°,0.00
2,C1-C2-C4-O5 -175°; C2-C4-O5-C6 -105°; C4-O5-C6-O7 -3°; O5-C6-O8-C9 -177°; C6-O8-C9-S10 87°,0.38
3,C1-C2-C4-O5 -179°; C2-C4-O5-C6 82°; C4-O5-C6-O7 4°; O5-C6-O8-C9 178°; C6-O8-C9-S10 -81°,0.47
4,C1-C2-C4-O5 -59°; C2-C4-O5-C6 -82°; C4-O5-C6-O7 -3°; O5-C6-O8-C9 179°; C6-O8-C9-S10 -108°,0.55
5,C1-C2-C4-O5 -63°; C2-C4-O5-C6 178°; C4-O5-C6-O7 0°; O5-C6-O8-C9 178°; C6-O8-C9-S10 -83°,0.61